Calculated reaction energies (isolated molecules, 298.15 K, ±1.8 kJ/mol)

reaction: type; ΔH (kJ/mol); Gibbs energy of reaction (kJ/mol)
- COCCCl + methane (C) = CCOC + chloromethane (CCl): exchange of groups with methane; 14.1; 9.8
- COCCCl + water (O) = COCCO + hydrogen chloride (Cl): exchange of chlorine for hydroxyl; 17.7; 21.4
- COCCCl + chlorine (ClCl) = COC(Cl)CCl + hydrogen chloride (Cl): chlorination of a saturated carbon; -140.6; -137.2
- COCCCl + methane (C) = chloroethane (CCCl) + dimethyl ether (COC): exchange of groups with methane; 18.7; 13.5